# Bonds broken and formed, calculated (gas phase, 298.15 K, bond dissociation enthalpies in kJ/mol, from a machine-learned potential, ±1.9 kJ/mol)

CC(=O)OCC(C)(C)C(=O)O + ClCl → O=C(O)Cl + CC(=O)OCC(C)(C)Cl: ΔH -90.5 kJ/mol
  broken: C-C in CC(=O)OCC(C)(C)C(=O)O 374.2, Cl-Cl in ClCl 242.0
  formed: C-Cl in O=C(O)Cl 352.0, C-Cl in CC(=O)OCC(C)(C)Cl 354.7

CN(C=O)CC#N + C → CN(C)CC#N + C=O: ΔH 119.9 kJ/mol
  broken: N-C in CN(C=O)CC#N 392.0, C-H in C 438.0
  formed: N-C in CN(C)CC#N 341.6, C-H in C=O 368.5

C#CC(C)OO + [H][H] → OO + C#CCC: ΔH -54.8 kJ/mol
  broken: O-C in C#CC(C)OO 244.7, H-H in [H][H] 435.4
  formed: O-H in OO 363.8, C-H in C#CCC 371.1